Computed positions (Å), displacements from the relaxed shape (Å), forces (kcal/mol/Å, ±0.2) and work on the way back, half of force times distance (kcal/mol), distorted molecules. Atoms in the order of the SMILES, hydrogens last

c1ccc([C@H]2COCO2)cc1

21
positions, displacements, forces, work
C -0.716 1.528 -2.611 -0.005 0.015 0.035 3.3 -34.8 -40.4 1.0
C -0.661 2.059 -1.357 -0.018 -0.005 0.013 0.3 13.5 28.1 -0.1
C -0.452 1.263 -0.223 -0.011 0.016 0.042 4.9 -53.7 -89.1 2.3
C -0.275 -0.133 -0.445 0.033 -0.002 -0.019 -14.4 15.7 21.5 0.5
C -0.002 -1.025 0.756 0.030 -0.006 0.005 -32.9 -11.0 -27.7 0.5
C 1.423 -1.034 1.181 -0.005 -0.013 -0.019 31.7 2.7 9.3 0.2
O 1.323 -1.354 2.579 0.000 -0.013 0.003 4.9 5.4 -22.1 0.1
C 0.223 -0.594 2.946 0.010 0.008 -0.054 -23.0 -12.9 83.4 2.4
O -0.708 -0.571 1.923 0.003 -0.001 -0.001 5.2 -3.4 -24.9 0.0
C -0.413 -0.698 -1.719 -0.026 -0.020 -0.016 13.5 38.3 7.9 0.6
C -0.559 0.135 -2.827 0.024 -0.005 -0.016 -8.8 34.3 58.0 0.7
H -0.887 2.135 -3.502 -0.017 -0.015 0.003 1.8 1.5 10.5 0.0
H -0.781 3.125 -1.248 -0.028 -0.007 -0.012 -1.2 2.7 3.0 0.0
H -0.413 1.653 0.710 -0.007 -0.018 -0.019 2.2 24.6 60.7 0.8
H -0.338 -2.060 0.527 0.013 -0.020 0.000 3.3 12.3 2.9 0.1
H 2.054 -1.786 0.686 0.015 -0.014 -0.023 -7.4 7.2 4.6 0.2
H 1.861 -0.021 1.035 -0.007 0.006 -0.028 -2.4 -11.8 4.3 0.1
H -0.257 -1.110 3.872 -0.024 -0.013 0.012 18.8 20.7 -33.1 0.6
H 0.502 0.436 3.240 -0.002 0.010 -0.008 2.2 -5.5 -6.5 0.0
H -0.299 -1.739 -1.807 0.003 0.011 0.023 0.2 -27.0 -6.3 0.2
H -0.640 -0.243 -3.781 0.004 0.054 0.018 -2.1 -19.0 -44.2 0.9

Sum of the work: 10.9 kcal/mol. Energy above the relaxed shape: 10.8 kcal/mol

C=CCCc1cccc(C)c1

25
positions, displacements, forces, work
C 0.454 3.661 2.848 0.130 0.182 -0.037 -233.3 -293.2 -258.1 37.1
C 0.778 2.373 2.558 -0.055 0.060 0.068 85.2 -37.5 -29.7 4.5
C 0.018 1.256 1.564 -0.105 -0.077 -0.048 127.0 161.5 -17.1 12.5
C 0.864 1.050 0.261 0.010 -0.078 -0.017 -8.0 86.1 24.3 3.6
C 0.077 0.138 -0.547 -0.080 0.011 0.053 90.6 30.0 49.8 2.1
C -0.774 0.638 -1.352 0.052 0.105 0.149 -122.2 -102.8 -139.6 19.0
C -1.474 -0.466 -2.284 0.026 -0.061 -0.011 -63.9 424.6 10.2 13.8
C -1.125 -1.553 -2.073 0.075 0.204 0.081 17.7 -456.8 -61.9 48.4
C -0.189 -2.131 -1.269 0.029 0.056 -0.008 28.1 -18.8 32.0 0.2
C 0.094 -3.717 -1.234 -0.046 -0.074 -0.080 27.8 85.1 27.2 4.9
C 0.446 -1.144 -0.524 0.002 0.089 -0.032 17.0 -162.7 20.3 7.5
H -0.697 3.756 2.557 -0.022 -0.024 -0.039 55.3 15.2 13.8 1.1
H 0.778 4.214 3.413 -0.109 0.054 -0.094 153.1 235.7 233.1 12.9
H 1.967 1.967 2.744 0.128 -0.079 -0.053 -76.0 27.5 -2.4 5.9
H 0.040 0.458 2.090 -0.007 0.093 -0.026 -6.8 -128.9 78.4 7.0
H -0.891 1.673 1.453 0.004 -0.002 0.034 -74.8 20.2 -23.0 0.6
H 1.932 0.814 0.491 0.057 0.017 0.013 -23.7 -3.7 -5.8 0.7
H 0.831 2.031 -0.356 -0.092 -0.057 -0.120 12.3 -27.7 32.9 1.8
H -1.066 1.574 -1.578 -0.006 -0.011 0.020 -10.8 73.8 -1.3 0.4
H -2.207 -0.142 -2.975 0.054 -0.059 -0.005 -10.5 5.7 -11.1 0.4
H -1.683 -2.528 -2.854 0.044 -0.045 -0.096 30.4 63.9 47.8 3.1
H 0.396 -3.862 -0.202 -0.070 0.032 -0.056 6.8 -7.3 4.4 0.5
H 0.999 -3.840 -1.847 0.047 0.052 -0.010 -17.4 -15.0 -2.6 0.8
H -0.763 -4.343 -1.359 -0.053 -0.068 0.048 -9.1 -2.6 -20.4 0.2
H 1.121 -1.626 0.199 -0.087 -0.070 -0.009 5.1 27.6 -1.1 1.2

Sum of the work: 190.1 kcal/mol. Energy above the relaxed shape: 185.9 kcal/mol